Calculated isomers (isolated molecules, 298.15 K):

C10H19NO (±0.01 eV)

| isomer | ΔH relative to the lowest isomer listed (eV) |
| --- | --- |
| CC(=O)[C@@H]1CCC[C@@H](N(C)C)C1 | 0.000 |
| CC(=O)[C@@H]1CCC[C@H](N(C)C)C1 | 0.006 |

C8H16ClNO (±0.009 eV)

| isomer | ΔH relative to the lowest isomer listed (eV) |
| --- | --- |
| CCO[C@@H]1CCNC[C@]1(C)Cl | 0.000 |
| CCO[C@@H]1CCNC[C@@]1(C)Cl | 0.060 |

C11H18F3NO3S (±0.013 eV)

| isomer | ΔH relative to the lowest isomer listed (eV) |
| --- | --- |
| O=S(=O)(NC1CCCC1)[C@@H]1CCC[C@H]1OC(F)(F)F | 0.000 |
| O=S(=O)(NC1CCCC1)[C@@H]1CCC[C@@H]1OC(F)(F)F | 0.130 |

C18H25NO (±0.04 eV)

| isomer | ΔH relative to the lowest isomer listed (eV) |
| --- | --- |
| CC(=O)c1ccccc1NC[C@@]12CCCC[C@@H]1CCC2 | 0.000 |
| O=C(CNC1CCCCC1)[C@@H]1CCCc2ccccc21 | 0.242 |
| NC[C@@H]1CCC[C@@H]2C[C@@H](C(=O)c3ccccc3)C[C@@H]2C1 | 0.407 |
| O=Cc1cccnc1CCC[C@@]12CCCC[C@@H]1CCC2 | 0.500 |
| C=Cc1cc(CO[C@@H]2C[C@@H]3NCCC[C@@]32C)ccc1C | 2.047 |

C8H11N5O6S (±0.04 eV)

| isomer | ΔH relative to the lowest isomer listed (eV) |
| --- | --- |
| CNS(=O)(=O)c1c(C(C)=O)nnn1C(=O)C(=O)OCN | 0.000 |
| CC(C)(C)NS(=O)(=O)c1nc([N+](=O)[O-])nnc1C(=O)O | 2.644 |

C10H11NO (±0.01 eV)

| isomer | ΔH relative to the lowest isomer listed (eV) |
| --- | --- |
| O=CC/C=N/Cc1ccccc1 | 0.000 |
| O=CC/C=N\Cc1ccccc1 | 0.155 |

C4H5F3N2O2 (±0.02 eV)

| isomer | ΔH relative to the lowest isomer listed (eV) |
| --- | --- |
| O=C(N[C@@H]1CO1)NC(F)(F)F | 0.000 |
| O=[N+]([O-])C/N=C/CC(F)(F)F | 2.679 |
| O=[N+]([O-])C/C=N/CC(F)(F)F | 2.721 |

C11H10ClF3O2 (±0.03 eV)

| isomer | ΔH relative to the lowest isomer listed (eV) |
| --- | --- |
| CC(=O)O[C@@H](Cc1ccc(Cl)cc1)C(F)(F)F | 0.000 |
| CC(=O)O[C@@H](CCl)c1ccc(C(F)(F)F)cc1 | 0.044 |